Calculated reaction energies (gas phase, 298.15 K, machine-learned potential, ±3 kJ/mol)

| reaction | type | ΔH (kJ/mol) | ΔG (kJ/mol) | log10 K |
| --- | --- | --- | --- | --- |
| Cc1ccc(S(C)(=O)=O)cn1 + ClCl (chlorine) = Cc1ncc(S(C)(=O)=O)cc1Cl + Cl (hydrogen chloride) | chlorination of the aromatic ring | -117.6 | -112.8 | 19.8 |
| Cc1ccc(S(C)(=O)=O)cn1 + ClCl (chlorine) = Cc1ccc(S(C)(=O)=O)c(Cl)n1 + Cl (hydrogen chloride) | chlorination of the aromatic ring | -116.8 | -112.7 | 19.7 |
| Cc1ccc(S(C)(=O)=O)cn1 + O[N+](=O)[O-] (nitric acid) = Cc1ccc(S(C)(=O)=O)c([N+](=O)[O-])n1 + O (water) | nitration of the aromatic ring with nitric acid | -99.8 | -92.3 | 16.2 |
| Cc1ccc(S(C)(=O)=O)cn1 + ClCl (chlorine) = CS(=O)(=O)c1ccc(CCl)nc1 + Cl (hydrogen chloride) | chlorination of a saturated carbon | -106.8 | -102.5 | 18.0 |
| Cc1ccc(S(C)(=O)=O)cn1 + O[N+](=O)[O-] (nitric acid) = Cc1ncc(S(C)(=O)=O)cc1[N+](=O)[O-] + O (water) | nitration of the aromatic ring with nitric acid | -102.4 | -93.3 | 16.4 |
| CSc1cccc2cc(CN)[nH]c12 + ClCl (chlorine) = CSc1cc(Cl)cc2cc(CN)[nH]c12 + Cl (hydrogen chloride) | chlorination of the aromatic ring | -121.9 | -120.0 | 21.0 |
| CSc1cccc2cc(CN)[nH]c12 + C (methane) = CN (methylamine) + CSc1cccc2cc(C)[nH]c12 | exchange of groups with methane | 21.5 | 12.1 | -2.1 |
| CSc1cccc2cc(CN)[nH]c12 + ClCl (chlorine) = NCc1cc2cccc(SCCl)c2[nH]1 + Cl (hydrogen chloride) | chlorination of a saturated carbon | -116.1 | -111.8 | 19.6 |
| CSc1cccc2cc(CN)[nH]c12 + O[N+](=O)[O-] (nitric acid) = CSc1ccc([N+](=O)[O-])c2cc(CN)[nH]c12 + O (water) | nitration of the aromatic ring with nitric acid | -131.8 | -125.8 | 22.0 |
| CSc1cccc2cc(CN)[nH]c12 + O[N+](=O)[O-] (nitric acid) = CSc1cc([N+](=O)[O-])cc2cc(CN)[nH]c12 + O (water) | nitration of the aromatic ring with nitric acid | -134.2 | -128.0 | 22.4 |
| CSc1cccc2cc(CN)[nH]c12 + OO (hydrogen peroxide) = CS(=O)c1cccc2cc(CN)[nH]c12 + O (water) | oxidation of the sulfur atom with hydrogen peroxide | -220.8 | -212.8 | 37.3 |
| CSc1cccc2cc(CN)[nH]c12 + ClCl (chlorine) = CSc1ccc(Cl)c2cc(CN)[nH]c12 + Cl (hydrogen chloride) | chlorination of the aromatic ring | -127.4 | -125.4 | 22.0 |
| CSc1cccc2cc(CN)[nH]c12 + ClCl (chlorine) = CSc1cccc2cc(C(N)Cl)[nH]c12 + Cl (hydrogen chloride) | chlorination of a saturated carbon | -141.0 | -137.2 | 24.0 |
| C#CCN(C)C(=O)CF + ClCl (chlorine) = C#CCN(C)C(=O)C(F)Cl + Cl (hydrogen chloride) | chlorination of a saturated carbon | -120.5 | -116.9 | 20.5 |
| C#CCN(C)C(=O)CF + O (water) = C#CCNC + O=C(O)CF | hydrolysis of the C(=O)-N bond | 22.7 | 17.4 | -3.1 |
| C#CCN(C)C(=O)CF + ClCl (chlorine) = C#CCN(CCl)C(=O)CF + Cl (hydrogen chloride) | chlorination of a saturated carbon | -127.1 | -123.2 | 21.6 |
| C#CCN(C)C(=O)CF + C (methane) = C#CCN(C)C=O + CCF | exchange of groups with methane | 6.4 | -2.3 | 0.4 |
| C#CCN(C)C(=O)CF + [H][H] (hydrogen) = C=CCN(C)C(=O)CF | hydrogenation of the C#C bond to C=C | -178.3 | -140.8 | 24.7 |
| C#CCN(C)C(=O)CF + C (methane) = C#CCN(C)C(C)=O + CF (fluoromethane) | exchange of groups with methane | 4.3 | -1.1 | 0.2 |
| NCO[SiH2]CF + ClCl (chlorine) = NCO[SiH2]C(F)Cl + Cl (hydrogen chloride) | chlorination of a saturated carbon | -127.5 | -124.5 | 21.8 |
| NCO[SiH2]CF + ClCl (chlorine) = NC(Cl)O[SiH2]CF + Cl (hydrogen chloride) | chlorination of a saturated carbon | -140.3 | -135.5 | 23.7 |